## Isomers, calculated (isolated molecules, 298.15 K)

### C13H25N5OS (±4 kJ/mol)

{"isomer": "ON[C@@H]1CCNC[C@@H]1/N=N/[C@]12CCNC[C@H]1CCSC2", "relative_enthalpy_kj_per_mol": 61}
{"isomer": "C=C[C@@]1(OC)CCC[C@]1(NN)N/C=N/[C@@H]1NCCCS1", "relative_enthalpy_kj_per_mol": 0}

### C16H19N3O4 (±1.4 kJ/mol)

{"isomer": "O=C(OC(=O)[C@@H]1CCC[C@H]2CCC[C@@H]21)c1nccnc1/C=N\\O", "relative_enthalpy_kj_per_mol": 15}
{"isomer": "O=C(OC(=O)[C@@H]1CCC[C@@H]2CCC[C@@H]21)c1nccnc1/C=N\\O", "relative_enthalpy_kj_per_mol": 6}
{"isomer": "O=C(OC(=O)[C@@H]1CCC[C@@H]2CCC[C@H]21)c1nccnc1/C=N\\O", "relative_enthalpy_kj_per_mol": 4}
{"isomer": "O=C(OC(=O)[C@@H]1CCC[C@@H]2CCC[C@H]21)c1nccnc1/C=N/O", "relative_enthalpy_kj_per_mol": 0}

### C3H5N3O2 (±1.5 kJ/mol)

{"isomer": "O=[N+]([O-])C1=NNCC1", "relative_enthalpy_kj_per_mol": 500}
{"isomer": "CN(CC#N)[N+](=O)[O-]", "relative_enthalpy_kj_per_mol": 486}
{"isomer": "N/C=C\\C=N\\[N+](=O)[O-]", "relative_enthalpy_kj_per_mol": 473}
{"isomer": "N#CCNC[N+](=O)[O-]", "relative_enthalpy_kj_per_mol": 428}
{"isomer": "COCC(=O)N=[N+]=[N-]", "relative_enthalpy_kj_per_mol": 325}
{"isomer": "CONC(=O)NC#N", "relative_enthalpy_kj_per_mol": 306}
{"isomer": "COC(=O)CN=[N+]=[N-]", "relative_enthalpy_kj_per_mol": 289}
{"isomer": "[N-]=[N+]=NC(=O)CCO", "relative_enthalpy_kj_per_mol": 264}
{"isomer": "CC(=O)OCN=[N+]=[N-]", "relative_enthalpy_kj_per_mol": 263}
{"isomer": "[N-]=[N+]=NCCC(=O)O", "relative_enthalpy_kj_per_mol": 236}
{"isomer": "N#CCN(N)C(=O)O", "relative_enthalpy_kj_per_mol": 172}
{"isomer": "N[C@@H]1NC(=O)NC1=O", "relative_enthalpy_kj_per_mol": 0}